Computed conformers of O=C(/C=C\[C@H](O)c1ccc(Cl)cc1)C(F)(F)F (isolated molecules, atoms numbered as in the SMILES, hydrogens last, ±0.1 kcal/mol):

conformer	shape	energy above the lowest (kcal/mol)
1	O1-C2-C3-C4 -11°; C3-C4-C5-O6 -145°; C4-C5-O6-H21 -177°; C4-C5-C7-C8 77°; O1-C2-C14-F15 121°	0.00
2	O1-C2-C3-C4 -9°; C3-C4-C5-O6 -148°; C4-C5-O6-H21 -175°; C4-C5-C7-C8 72°; O1-C2-C14-F15 119°	0.01
3	O1-C2-C3-C4 17°; C3-C4-C5-O6 -74°; C4-C5-O6-H21 74°; C4-C5-C7-C8 -63°; O1-C2-C14-F15 0°; hydrogen bond O6-H···O1 2.05 Å	0.34
4	O1-C2-C3-C4 -13°; C3-C4-C5-O6 -138°; C4-C5-O6-H21 71°; C4-C5-C7-C8 -86°; O1-C2-C14-F15 -121°	0.70